# Bonds broken and formed, computed (gas phase, 298.15 K, bond dissociation enthalpies in kcal/mol, ±0.4 kcal/mol)

ONc1ccns1 + [H][H] → NO + c1cnsc1; broken N-C in ONc1ccns1 86.3, H-H in [H][H] 104.1; formed N-H in NO 84.8, C-H in c1cnsc1 117.2; ΔH 190.4 - 202.0 = -11.6 kcal/mol